Computed reaction enthalpies from bond strengths (gas phase, 298.15 K, bond dissociation enthalpies in kJ/mol, ±2 kJ/mol)

CC(=O)c1ccc(N)s1 + bromine, BrBr -> Nc1ccc(Br)s1 + CC(=O)Br
Broken: C-C in CC(=O)c1ccc(N)s1 444.5, Br-Br in bromine, BrBr 192.5
Formed: C-Br in Nc1ccc(Br)s1 350.0, C-Br in CC(=O)Br 290.0
ΔH = 637.0 - 640.0 = -3.0 kJ/mol

CC(C)c1ccc(C(C)C)s1 + hydrogen bromide, Br -> CC(C)Br + 2-isopropylthiophene, CC(C)c1cccs1
Broken: C-C in CC(C)c1ccc(C(C)C)s1 443.8, Br-H in hydrogen bromide, Br 364.7
Formed: C-Br in CC(C)Br 297.8, C-H in 2-isopropylthiophene, CC(C)c1cccs1 491.4
ΔH = 808.5 - 789.2 = 19.3 kJ/mol